Bond dissociation enthalpies (calculated, isolated molecules, 298.15 K, machine-learned potential, ±0.02 eV)

CC(=O)Nc1coc(C(N)=O)n1

bond: radicals formed; bond dissociation enthalpy (eV)
C-N: C[C]=O + [NH]c1coc(C(N)=O)n1; 3.626
C-C: [CH3] + NC(=O)c1nc(N[C]=O)co1; 3.926
C-H: [CH2]C(=O)Nc1coc(C(N)=O)n1 + [H]; 4.247
N-H: CC(=O)[N]c1coc(C(N)=O)n1 + [H]; 4.250
C-N: CC(=O)Nc1coc([C]=O)n1 + [NH2]; 4.464
C-C: CC(=O)Nc1co[c]n1 + N[C]=O; 4.647
N-H: CC(=O)Nc1coc(C([NH])=O)n1 + [H]; 5.009
C-N: CC([NH])=O + NC(=O)c1n[c]co1; 5.154
C-H: CC(=O)Nc1[c]oc(C(N)=O)n1 + [H]; 5.366

CC(=O)Nc1coc(CN)n1

C-N: [CH2]c1nc(NC(C)=O)co1 + [NH2]; 3.140
C-H: CC(=O)Nc1coc([CH]N)n1 + [H]; 3.441
C-N: C[C]=O + [NH]c1coc(CN)n1; 3.563
C-C: [CH3] + NCc1nc(N[C]=O)co1; 3.906
N-H: CC(=O)[N]c1coc(CN)n1 + [H]; 4.178
C-H: [CH2]C(=O)Nc1coc(CN)n1 + [H]; 4.241
N-H: CC(=O)Nc1coc(C[NH])n1 + [H]; 4.377
C-C: CC(=O)Nc1co[c]n1 + [CH2]N; 4.573
C-N: CC([NH])=O + NCc1n[c]co1; 5.158
C-H: CC(=O)Nc1[c]oc(CN)n1 + [H]; 5.350

CC(=O)Nc1coc(F)n1

C-N: C[C]=O + [NH]c1coc(F)n1; 3.559
C-C: [CH3] + O=[C]Nc1coc(F)n1; 3.931
N-H: CC(=O)[N]c1coc(F)n1 + [H]; 4.215
C-H: [CH2]C(=O)Nc1coc(F)n1 + [H]; 4.246
C-N: CC([NH])=O + Fc1n[c]co1; 5.195
C-H: CC(=O)Nc1[c]oc(F)n1 + [H]; 5.391
C-F: CC(=O)Nc1co[c]n1 + [F]; 5.709

CC(=O)Nc1coc(NC(C)=O)n1

C-N: CC(=O)Nc1coc([NH])n1 + C[C]=O; 3.274
C-N: C[C]=O + CC(=O)Nc1nc([NH])co1; 3.509
C-C: [CH3] + CC(=O)Nc1nc(N[C]=O)co1; 3.916
C-C: CC(=O)Nc1coc(N[C]=O)n1 + [CH3]; 3.919
N-H: CC(=O)[N]c1nc(NC(C)=O)co1 + [H]; 3.942
N-H: CC(=O)[N]c1coc(NC(C)=O)n1 + [H]; 4.111
C-H: [CH2]C(=O)Nc1coc(NC(C)=O)n1 + [H]; 4.241
C-H: [CH2]C(=O)Nc1nc(NC(C)=O)co1 + [H]; 4.250
C-N: CC(=O)Nc1co[c]n1 + CC([NH])=O; 5.133
C-N: CC([NH])=O + CC(=O)Nc1n[c]co1; 5.176
C-H: CC(=O)Nc1[c]oc(NC(C)=O)n1 + [H]; 5.274